Electron affinities of radicals (calculated, gas phase, 298.15 K, machine-learned potential, ±0.02 eV)

radical	anion	electron affinity (eV)
[N-]=[N+]=Nc1ccc(C([NH])=O)cc1	[N-]=[N+]=Nc1ccc(C([NH-])=O)cc1	3.221